Computed bonds broken and formed (gas phase, 298.15 K, bond dissociation enthalpies in kcal/mol, from a machine-learned potential, ±0.6 kcal/mol):

Fc1cccc(C=CCCc2ccccc2)c1 + hydrogen chloride, Cl -> Clc1cccc(C=CCCc2ccccc2)c1 + hydrogen fluoride, F; broken C-F in Fc1cccc(C=CCCc2ccccc2)c1 126.6, Cl-H in hydrogen chloride, Cl 103.0; formed C-Cl in Clc1cccc(C=CCCc2ccccc2)c1 97.0, F-H in hydrogen fluoride, F 136.3; ΔH 229.6 - 233.3 = -3.7 kcal/mol

CCCC(C)CC1CC1 + hydrogen chloride, Cl -> CC(CCCCl)CC1CC1 + hydrogen, [H][H]; broken C-H in CCCC(C)CC1CC1 101.4, Cl-H in hydrogen chloride, Cl 103.0; formed C-Cl in CC(CCCCl)CC1CC1 85.2, H-H in hydrogen, [H][H] 104.1; ΔH 204.4 - 189.3 = 15.1 kcal/mol

CC=C=O + hydrogen sulfide, S -> methanethiol, CS + ketene, C=C=O; broken C-C in CC=C=O 92.2, S-H in hydrogen sulfide, S 90.9; formed C-S in methanethiol, CS 74.4, C-H in ketene, C=C=O 106.0; ΔH 183.1 - 180.4 = 2.7 kcal/mol

CC(=O)c1ccc(Cc2ccccc2)cc1 + ammonia, N -> NC(=O)c1ccc(Cc2ccccc2)cc1 + methane, C; broken C-C in CC(=O)c1ccc(Cc2ccccc2)cc1 84.8, N-H in ammonia, N 107.2; formed C-N in NC(=O)c1ccc(Cc2ccccc2)cc1 97.7, C-H in methane, C 104.7; ΔH 192.0 - 202.4 = -10.4 kcal/mol

c1ccc(Cc2cocc2-c2ccccc2)cc1 + methane, C -> ethylbenzene, CCc1ccccc1 + c1ccc(-c2ccoc2)cc1; broken C-C in c1ccc(Cc2cocc2-c2ccccc2)cc1 98.0, C-H in methane, C 104.7; formed C-C in ethylbenzene, CCc1ccccc1 77.5, C-H in c1ccc(-c2ccoc2)cc1 119.7; ΔH 202.7 - 197.2 = 5.5 kcal/mol

CC(=O)ON1CCN(O)CC1 + hydrogen chloride, Cl -> acetyl chloride, CC(=O)Cl + ON1CCN(O)CC1; broken C-O in CC(=O)ON1CCN(O)CC1 66.3, Cl-H in hydrogen chloride, Cl 103.0; formed C-Cl in acetyl chloride, CC(=O)Cl 84.2, O-H in ON1CCN(O)CC1 75.4; ΔH 169.3 - 159.6 = 9.7 kcal/mol